# Calculated conformers of C=C[C@@H](C)N/C=C/CC (isolated molecules, atoms numbered as in the SMILES, hydrogens last, ±0.1 kcal/mol)

conformer: shape | energy above the lowest (kcal/mol)
1: C1-C2-C3-C4 114°; C2-C3-N5-C6 65°; C3-N5-C6-C7 16°; C6-C7-C8-C9 120° | 0.00
2: C1-C2-C3-C4 114°; C2-C3-N5-C6 65°; C3-N5-C6-C7 15°; C6-C7-C8-C9 -116° | 0.07
3: C1-C2-C3-C4 0°; C2-C3-N5-C6 165°; C3-N5-C6-C7 -16°; C6-C7-C8-C9 112° | 0.11
4: C1-C2-C3-C4 120°; C2-C3-N5-C6 157°; C3-N5-C6-C7 12°; C6-C7-C8-C9 121° | 0.17
5: C1-C2-C3-C4 119°; C2-C3-N5-C6 156°; C3-N5-C6-C7 12°; C6-C7-C8-C9 -116° | 0.18